**Bonds broken and formed, computed (isolated molecules, 298.15 K, bond dissociation enthalpies in kcal/mol, ±0.6 kcal/mol)**

O=C(COC(F)(F)F)ON=CS + chlorine, ClCl -> hydrogen chloride, Cl + O=C(ON=CS)C(Cl)OC(F)(F)F: ΔH -22.9 kcal/mol
  broken: H-C in O=C(COC(F)(F)F)ON=CS 92.8, Cl-Cl in chlorine, ClCl 57.8
  formed: H-Cl in hydrogen chloride, Cl 103.0, C-Cl in O=C(ON=CS)C(Cl)OC(F)(F)F 70.5

C=C(C)CC(=O)N(C)C + chlorine, ClCl -> C=C(C)CCl + CN(C)C(=O)Cl: ΔH -24.3 kcal/mol
  broken: C-C in C=C(C)CC(=O)N(C)C 71.7, Cl-Cl in chlorine, ClCl 57.8
  formed: C-Cl in C=C(C)CCl 71.3, C-Cl in CN(C)C(=O)Cl 82.5

C=Cc1cc(C(=O)OC)cc(CC)n1 + water, O -> COC(=O)O + C=Cc1cccc(CC)n1: ΔH 0.8 kcal/mol
  broken: C-C in C=Cc1cc(C(=O)OC)cc(CC)n1 105.9, O-H in water, O 118.6
  formed: C-O in COC(=O)O 111.9, C-H in C=Cc1cccc(CC)n1 111.8

CC=C=COC(C)=O + bromine, BrBr -> CC(=O)OBr + CC=C=CBr: ΔH 20.8 kcal/mol
  broken: O-C in CC=C=COC(C)=O 74.8, Br-Br in bromine, BrBr 46.0
  formed: O-Br in CC(=O)OBr 42.5, C-Br in CC=C=CBr 57.5

O=[N+]([O-])CNc1cccc(-c2ccccc2)c1 + water, O -> OCNc1cccc(-c2ccccc2)c1 + O=[NH+][O-]: ΔH 13.4 kcal/mol
  broken: C-N in O=[N+]([O-])CNc1cccc(-c2ccccc2)c1 55.2, O-H in water, O 118.6
  formed: C-O in OCNc1cccc(-c2ccccc2)c1 90.0, N-H in O=[NH+][O-] 70.4

C=Cc1cc(C#N)cc(C=O)c1 + hydrogen bromide, Br -> O=CBr + C=Cc1cccc(C#N)c1: ΔH 4.6 kcal/mol
  broken: C-C in C=Cc1cc(C#N)cc(C=O)c1 98.4, Br-H in hydrogen bromide, Br 87.2
  formed: C-Br in O=CBr 67.7, C-H in C=Cc1cccc(C#N)c1 113.3